Reaction enthalpies from bond strengths, calculated (isolated molecules, 298.15 K, bond dissociation enthalpies in kJ/mol, ±1.9 kJ/mol)

NCc1nnon1 + hydrogen chloride, Cl -> NCl + Cc1nnon1; broken N-C in NCc1nnon1 320.4, Cl-H in hydrogen chloride, Cl 431.1; formed N-Cl in NCl 256.4, C-H in Cc1nnon1 393.6; ΔH 751.5 - 650.0 = 101.5 kJ/mol